Calculated conformers of Br[C@@H](c1ccccc1)C1CCC1 (gas phase, atoms numbered as in the SMILES, hydrogens last, from a machine-learned potential, ±0.004 eV):

conformer,shape,relative energy (eV)
1,Br1-C2-C3-C4 66°; Br1-C2-C9-C10 171°,0.000
2,Br1-C2-C3-C4 67°; Br1-C2-C9-C10 70°,0.038
3,Br1-C2-C3-C4 59°; Br1-C2-C9-C10 -53°,0.048
4,Br1-C2-C3-C4 45°; Br1-C2-C9-C10 -177°,0.059
5,Br1-C2-C3-C4 44°; Br1-C2-C9-C10 -74°,0.097